A relaxed molecule, computed positions (Å). Atoms in the order of the SMILES, hydrogens last

CC#CNC(=O)NCl:

{"atoms": ["C", "C", "C", "N", "C", "O", "N", "Cl", "H", "H", "H", "H", "H"],
 "positions": [[0.408, 0.17, 2.701], [0.488, 0.354, 1.255], [0.552, 0.536, 0.064], [0.593, 0.697, -1.275], [-0.233, 0.05, -2.182], [-0.144, 0.226, -3.37], [-1.184, -0.746, -1.56], [-1.939, -1.902, -2.538], [0.958, -0.712, 3.023], [0.824, 1.037, 3.209], [-0.629, 0.066, 3.016], [1.245, 1.339, -1.69], [-0.939, -1.115, -0.653]]}

Double bond: C5=O6
Triple bond: C2#C3

Angles: C1–C2–C3 179°, C2–C3–N4 178°, C3–N4–C5 125°, N4–C5–O6 122°, N4–C5–N7 113°, O6–C5–N7 125°, C5–N7–Cl8 116°